Bond dissociation enthalpies, computed (gas phase, 298.15 K, ±0.03 eV)

COc1nc2c(C(=O)NCC(=O)O)c(S(N)(=O)=O)ncc2[nH]1

bond: radicals formed; bond dissociation enthalpy (eV)
- C-O: [CH3] (methyl radical) + NS(=O)(=O)c1ncc2[nH]c([O])nc2c1C(=O)NCC(=O)O; 2.949
- C-S: COc1nc2c(C(=O)NCC(=O)O)[c]ncc2[nH]1 + N[S](=O)=O; 3.351
- N-S: COc1nc2c(C(=O)NCC(=O)O)c([S](=O)=O)ncc2[nH]1 + [NH2] (amino radical); 3.396
- C-H: COc1nc2c(C(=O)N[CH]C(=O)O)c(S(N)(=O)=O)ncc2[nH]1 + [H] (hydrogen atom); 3.635
- C-C: [CH2]NC(=O)c1c(S(N)(=O)=O)ncc2[nH]c(OC)nc12 + O=[C]O; 3.785
- C-N: COc1nc2c(C([NH])=O)c(S(N)(=O)=O)ncc2[nH]1 + [CH2]C(=O)O; 4.156
- N-H: COC1=Nc2c(cnc(S(N)(=O)=O)c2C(=O)NCC(=O)O)[N]1 + [H] (hydrogen atom); 4.236
- C-H: [CH2]Oc1nc2c(C(=O)NCC(=O)O)c(S(N)(=O)=O)ncc2[nH]1 + [H] (hydrogen atom); 4.362
- C-N: COc1nc2c([C]=O)c(S(N)(=O)=O)ncc2[nH]1 + [NH]CC(=O)O; 4.455
- C-C: COc1nc2[c]c(S(N)(=O)=O)ncc2[nH]1 + O=[C]NCC(=O)O; 4.598
- C-H: COc1nc2c(C(=O)NCC(=O)O)c(S(N)(=O)=O)n[c]c2[nH]1 + [H] (hydrogen atom); 4.652
- N-H: COc1nc2c(C(=O)NCC(=O)O)c(S([NH])(=O)=O)ncc2[nH]1 + [H] (hydrogen atom); 4.752
- C-O: COc1nc2c(C(=O)NC[C]=O)c(S(N)(=O)=O)ncc2[nH]1 + [OH] (hydroxyl radical); 4.789
- O-H: COc1nc2c(C(=O)NCC([O])=O)c(S(N)(=O)=O)ncc2[nH]1 + [H] (hydrogen atom); 4.831
- C-O: C[O] (methoxy radical) + NS(=O)(=O)c1ncc2[nH][c]nc2c1C(=O)NCC(=O)O; 4.967
- N-H: COc1nc2c(C(=O)[N]CC(=O)O)c(S(N)(=O)=O)ncc2[nH]1 + [H] (hydrogen atom); 4.974

NC(=O)c1cccc(C(=O)NCS)c1

- C-S: [CH2]NC(=O)c1cccc(C(N)=O)c1 + [SH] (sulfanyl radical); 2.974
- S-H: NC(=O)c1cccc(C(=O)NC[S])c1 + [H] (hydrogen atom); 3.839
- C-N: [NH]C(=O)c1cccc(C(N)=O)c1 + [CH2]S; 3.885
- C-H: NC(=O)c1cccc(C(=O)N[CH]S)c1 + [H] (hydrogen atom); 3.982
- C-N: NC(=O)c1cccc([C]=O)c1 + [NH]CS; 4.205
- C-N: [NH2] (amino radical) + O=[C]c1cccc(C(=O)NCS)c1; 4.284
- C-C: N[C]=O + O=C(NCS)c1c[c]ccc1; 4.381
- C-C: NC(=O)c1c[c]ccc1 + O=[C]NCS; 4.467
- N-H: NC(=O)c1cccc(C(=O)[N]CS)c1 + [H] (hydrogen atom); 4.603
- C-H: NC(=O)c1[c]c(C(=O)NCS)ccc1 + [H] (hydrogen atom); 4.796
- N-H: [NH]C(=O)c1cccc(C(=O)NCS)c1 + [H] (hydrogen atom); 4.805
- C-H: NC(=O)c1[c]ccc(C(=O)NCS)c1 + [H] (hydrogen atom); 4.818
- C-H: NC(=O)c1cc[c]c(C(=O)NCS)c1 + [H] (hydrogen atom); 4.828
- C-H: NC(=O)c1c[c]cc(C(=O)NCS)c1 + [H] (hydrogen atom); 4.906

N#Cc1cc2ccc(CN)cc2o1

- C-N: [CH2]c1ccc2cc(C#N)oc2c1 + [NH2] (amino radical); 3.138
- C-H: N#Cc1cc2ccc([CH]N)cc2o1 + [H] (hydrogen atom); 3.434
- C-C: N#Cc1cc2cc[c]cc2o1 + [CH2]N; 4.164
- N-H: N#Cc1cc2ccc(C[NH])cc2o1 + [H] (hydrogen atom); 4.352
- C-H: N#Cc1cc2c[c]c(CN)cc2o1 + [H] (hydrogen atom); 4.907
- C-H: N#Cc1cc2[c]cc(CN)cc2o1 + [H] (hydrogen atom); 4.928
- C-H: N#Cc1cc2ccc(CN)[c]c2o1 + [H] (hydrogen atom); 5.009
- C-H: N#Cc1[c]c2ccc(CN)cc2o1 + [H] (hydrogen atom); 5.247
- C-C: [C]#N + NCc1ccc2c[c]oc2c1; 5.974